Distorted molecules, calculated positions (Å) and forces (kcal/mol/Å, ±0.2). Atoms in the order of the SMILES, hydrogens last

# CN(/C=C/S(C)(=O)=O)CS(C)(=O)=O

Energy above the relaxed shape: 70.3 kcal/mol

Positions:
C1 -0.275 0.347 -2.296
N2 0.546 0.385 -1.055
C3 0.401 -0.458 -0.053
C4 -0.729 -1.418 -0.078
S5 -0.823 -2.367 1.332
C6 -0.156 -3.845 1.048
O7 0.056 -1.756 2.285
O8 -2.203 -2.530 1.780
C9 1.350 1.630 -0.814
S10 0.315 3.028 -0.315
C11 -0.330 2.438 1.276
O12 1.319 4.144 -0.045
O13 -0.686 3.231 -1.239
H14 -0.027 -0.620 -2.683
H15 -1.313 0.614 -2.060
H16 0.295 0.976 -3.009
H17 0.913 -0.292 0.850
H18 -1.194 -1.637 -0.955
H19 1.065 -3.913 0.787
H20 -0.652 -4.384 0.198
H21 -0.266 -4.550 2.026
H22 2.124 1.395 0.031
H23 1.870 1.981 -1.595
H24 0.456 2.310 2.010
H25 -0.937 3.397 1.572
H26 -0.952 1.734 1.041

Forces:
C1 51.3 8.3 18.4
N2 35.9 68.0 -24.8
C3 -120.8 -68.5 -17.3
C4 114.2 63.4 46.8
S5 -53.0 64.8 54.8
C6 83.5 -147.3 -9.2
O7 12.4 11.0 10.3
O8 29.3 -5.5 -28.3
C9 -28.3 -64.0 99.2
S10 156.0 47.7 105.8
C11 47.0 166.9 8.5
O12 -66.1 -72.2 -16.1
O13 -75.0 6.8 -59.9
H14 -24.7 -21.7 -6.7
H15 7.6 -5.4 -13.9
H16 -25.2 7.0 10.1
H17 17.0 -0.2 19.6
H18 -35.6 -14.1 -47.1
H19 -77.5 19.5 17.1
H20 5.6 11.7 18.7
H21 0.4 43.7 -50.7
H22 -36.2 14.7 -31.6
H23 39.8 20.7 -75.0
H24 -0.1 -9.4 -5.0
H25 22.3 -41.8 -7.0
H26 -79.6 -104.4 -16.6

Bond to hydrogen, length, relaxed length, force on H away from its neighbour:
C1–H14 1.071 1.088 16.3
C1–H15 1.097 1.091 -11.5
C1–H16 1.109 1.086 -15.5
C3–H17 1.051 1.084 25.1
C4–H18 1.017 1.078 60.0
C6–H19 1.250 1.086 -80.3
C6–H20 1.122 1.086 -22.3
C6–H21 1.211 1.088 -66.4
C9–H22 1.170 1.088 -49.7
C9–H23 1.002 1.090 86.4
C11–H24 1.083 1.086 -2.4
C11–H25 1.173 1.087 -47.5
C11–H26 0.968 1.088 131.1

# CC(=O)OCC(=O)/C=C\C1CCC1

Energy above the relaxed shape: 23.3 kcal/mol

Positions:
C1 1.517 -0.258 4.415
C2 1.579 -0.893 3.061
O3 0.913 -1.818 2.683
O4 2.501 -0.278 2.283
C5 2.300 -0.769 1.023
C6 1.272 -0.129 0.198
O7 0.475 0.587 0.766
C8 1.183 -0.519 -1.222
C9 0.076 -0.406 -1.972
C10 -1.242 0.131 -1.551
C11 -2.495 -0.238 -2.376
C12 -3.006 1.203 -2.163
C13 -1.549 1.620 -1.870
H14 0.964 -0.901 5.090
H15 2.518 -0.067 4.794
H16 1.005 0.697 4.319
H17 3.392 -0.303 0.478
H18 2.475 -1.779 0.851
H19 2.075 -0.950 -1.661
H20 0.144 -0.730 -3.007
H21 -1.409 -0.038 -0.489
H22 -3.108 -1.065 -2.026
H23 -2.230 -0.405 -3.421
H24 -3.519 1.689 -2.988
H25 -3.620 1.272 -1.267
H26 -1.353 2.337 -1.078
H27 -1.038 1.934 -2.781

Forces:
C1 -1.1 -2.6 0.8
C2 -5.1 6.7 33.4
O3 0.0 1.8 0.3
O4 -30.9 -14.2 23.0
C5 144.3 69.8 -90.2
C6 -35.2 -11.2 10.6
O7 -9.6 18.1 -4.2
C8 8.4 1.4 -1.5
C9 -0.8 0.8 1.8
C10 -0.1 0.8 0.0
C11 0.4 0.2 -1.0
C12 0.0 -0.3 0.7
C13 -0.3 0.0 -0.2
H14 0.1 0.3 0.8
H15 -0.1 -0.1 -0.2
H16 0.0 0.2 -0.3
H17 -63.9 -27.4 21.4
H18 -6.1 -44.1 4.1
H19 -0.2 0.2 0.1
H20 0.4 -0.7 0.3
H21 0.1 0.1 0.2
H22 -0.3 -0.3 0.2
H23 -0.1 -0.1 0.2
H24 -0.2 0.1 -0.2
H25 0.1 0.1 -0.2
H26 0.1 0.1 0.3
H27 0.0 -0.1 0.0

Bond to hydrogen, length, relaxed length, force on H away from its neighbour:
C1–H14 1.084 1.084 0.3
C1–H15 1.087 1.087 -0.2
C1–H16 1.088 1.088 0.2
C5–H17 1.306 1.089 -72.1
C5–H18 1.039 1.091 41.1
C8–H19 1.084 1.084 -0.3
C9–H20 1.087 1.087 -0.1
C10–H21 1.088 1.088 0.2
C11–H22 1.087 1.087 0.5
C11–H23 1.091 1.091 -0.2
C12–H24 1.086 1.086 0.3
C12–H25 1.088 1.088 -0.2
C13–H26 1.086 1.086 0.3
C13–H27 1.091 1.091 0.0

# C=CCOC/C=C\[Si](C)(C)C

Energy above the relaxed shape: 130.6 kcal/mol

Positions:
C1 -0.499 -0.797 3.379
C2 -1.495 -0.967 2.528
C3 -2.178 -0.080 1.656
O4 -1.428 1.186 1.832
C5 -0.542 1.530 1.141
C6 -0.900 1.809 -0.359
C7 -0.451 1.168 -1.441
Si8 0.919 0.016 -1.600
C9 1.063 -0.421 -3.353
C10 2.386 0.426 -0.799
C11 0.429 -1.744 -0.581
H12 -0.293 0.193 3.608
H13 -0.191 -1.740 3.979
H14 -1.748 -2.163 2.374
H15 -3.222 0.056 2.037
H16 -2.088 -0.305 0.681
H17 0.077 2.431 1.569
H18 0.209 0.787 1.093
H19 -1.740 2.591 -0.436
H20 -0.818 1.553 -2.347
H21 1.489 0.448 -3.962
H22 1.978 -1.195 -3.428
H23 0.344 -0.784 -3.964
H24 3.376 -0.361 -0.899
H25 2.305 0.652 0.370
H26 2.694 1.349 -1.184
H27 -0.533 -1.994 -1.226
H28 1.022 -2.573 -0.861
H29 0.217 -1.555 0.305

Forces:
C1 -15.0 -59.5 26.7
C2 5.5 -157.3 1.3
C3 5.1 83.4 71.2
O4 -299.2 -60.5 209.1
C5 251.9 101.3 -203.5
C6 -36.4 34.4 31.9
C7 1.6 25.3 24.2
Si8 -67.4 -116.5 26.4
C9 135.8 14.3 -13.3
C10 123.4 -20.4 88.1
C11 -22.1 17.4 -261.4
H12 28.1 32.8 17.4
H13 -2.7 50.9 -24.1
H14 4.6 70.6 4.1
H15 18.6 6.4 -18.8
H16 -5.1 -26.9 -79.6
H17 -30.9 -23.1 -15.3
H18 41.1 -28.4 -9.5
H19 27.4 -25.6 -2.9
H20 -15.5 6.3 -29.1
H21 -10.3 -17.1 19.7
H22 -44.6 33.1 4.4
H23 -63.0 -29.9 -29.6
H24 -69.0 48.4 2.5
H25 -2.8 -17.4 -57.1
H26 25.1 36.9 -14.1
H27 28.2 9.2 37.6
H28 26.8 -14.4 8.9
H29 -39.0 26.5 184.8

Bond to hydrogen, length, relaxed length, force on H away from its neighbour:
C1–H12 1.037 1.080 40.7
C1–H13 1.159 1.080 -54.6
C2–H14 1.232 1.085 -70.0
C3–H15 1.120 1.092 -23.0
C3–H16 1.005 1.096 82.8
C5–H17 1.174 1.090 -39.6
C5–H18 1.058 1.093 49.6
C6–H19 1.150 1.087 -37.2
C7–H20 1.051 1.090 32.8
C9–H21 1.143 1.090 -27.3
C9–H22 1.201 1.089 -55.6
C9–H23 1.011 1.091 73.4
C10–H24 1.269 1.093 -84.1
C10–H25 1.193 1.090 -59.0
C10–H26 1.046 1.091 45.1
C11–H27 1.185 1.092 -45.3
C11–H28 1.057 1.092 24.0
C11–H29 0.930 1.091 190.2

# CC(=N)C#N

Energy above the relaxed shape: 172.1 kcal/mol

Positions:
C1 -1.205 -0.059 0.204
C2 0.345 0.115 -0.373
N3 0.659 -0.831 -1.331
C4 1.077 0.953 0.530
N5 1.909 1.811 0.895
H6 -1.195 -0.387 1.424
H7 -1.607 0.532 0.214
H8 -1.577 -0.913 -0.371
H9 1.574 -0.510 -1.437

Forces:
C1 594.2 -829.7 43.5
C2 -112.0 -100.5 5.9
N3 -39.8 100.0 85.8
C4 140.7 115.1 1.5
N5 -111.8 -110.3 -33.7
H6 10.0 13.8 -77.1
H7 -544.7 810.3 -6.1
H8 -4.0 11.0 6.9
H9 67.5 -9.9 -26.6

Bond to hydrogen, length, relaxed length, force on H away from its neighbour:
C1–H6 1.263 1.089 -78.0
C1–H7 0.715 1.090 976.2
C1–H8 1.095 1.084 -10.8
N3–H9 0.975 1.019 62.9